Relaxed molecules: calculated positions (Å); atoms in no particular order

atom x y z
C1 1.892 -1.945 0.350
H2 1.768 -1.011 -1.299
H3 -0.350 -1.286 -1.413
H4 -1.751 0.534 -2.355
C5 -0.507 -0.380 -0.841
C6 -1.311 0.623 -1.373
C7 0.921 -1.303 1.009
C8 -1.046 1.893 0.668
F9 -2.338 2.718 -1.112
H10 0.174 0.991 2.174
H11 2.503 -2.695 0.830
C12 0.053 -0.261 0.436
O13 2.262 -1.756 -0.942
H14 -1.274 2.783 1.236
C15 -0.241 0.887 1.180
H16 0.805 -1.540 2.057
C17 -1.560 1.745 -0.608

Bonds of each atom but hydrogen, with their lengths:
C1: C7 1.338, H11 1.080, O13 1.357
C5: H3 1.083, C6 1.391, C12 1.399
C6: H4 1.080, C5 1.391, C17 1.381
C7: C1 1.338, C12 1.472, H16 1.081
C8: H14 1.080, C15 1.386, C17 1.384
F9: C17 1.344
C12: C5 1.399, C7 1.472, C15 1.399
O13: C1 1.357, H2 0.963
C15: C8 1.386, H10 1.082, C12 1.399
C17: C6 1.381, C8 1.384, F9 1.344

Double bond: C1=C7
Aromatic bonds: C5:C6, C5:C12, C6:C17, C8:C15, C8:C17, C12:C15

C1=C7 Z: O13 and C12 on the same side

SMILES: O/C=C\c1ccc(F)cc1

Atoms in the order of the SMILES: O13, C1, C7, C12, C5, C6, C17, F9, C8, C15


atom x y z
C1 2.080 0.313 -0.914
C2 -1.924 -0.331 0.815
F3 -3.113 -2.113 1.742
C4 -2.821 -1.498 0.586
O5 1.663 -0.746 -1.346
H6 1.823 2.117 0.315
H7 -0.314 1.689 1.187
H8 -2.331 0.422 1.478
F9 -2.293 -2.410 -0.229
H10 3.655 1.666 -0.913
N11 3.305 0.795 -1.259
F12 -3.989 -1.111 0.052
C13 -0.718 -0.215 0.252
H14 -0.331 -0.977 -0.408
H15 3.865 0.252 -1.889
C16 0.110 0.950 0.516
C17 1.333 1.198 0.019

Bonds of each atom but hydrogen, with their lengths:
C1: O5 1.217, N11 1.361, C17 1.487
C2: C4 1.490, H8 1.083, C13 1.336
F3: C4 1.342
C4: C2 1.490, F3 1.342, F9 1.332, F12 1.341
O5: C1 1.217
F9: C4 1.332
N11: C1 1.361, H10 1.000, H15 1.003
F12: C4 1.341
C13: C2 1.336, H14 1.080, C16 1.453
C16: H7 1.084, C13 1.453, C17 1.343
C17: C1 1.487, H6 1.083, C16 1.343

Double bonds: C1=O5, C2=C13, C16=C17

C17=C16 Z: C1 and C13 on the same side
C13=C2 E: C16 and C4 on opposite sides

SMILES: NC(=O)/C=C\C=C\C(F)(F)F

Atoms in the order of the SMILES: N11, C1, O5, C17, C16, C13, C2, C4, F3, F12, F9


atom x y z
H1 -0.584 0.395 -1.684
H2 -0.577 3.368 -1.135
C3 -1.070 1.608 0.038
C4 -0.390 2.141 1.296
H5 3.605 -3.013 0.925
H6 1.327 -2.238 1.550
H7 0.531 2.670 1.050
C8 -1.039 -2.002 -1.066
H9 -0.134 1.336 1.983
H10 2.578 -1.169 2.206
C11 2.090 -1.504 1.291
H12 -1.383 -3.005 -0.840
H13 -1.058 2.833 1.811
O14 -0.265 -1.602 0.064
N15 2.136 -2.964 -1.861
H16 -0.420 -2.032 -1.961
C17 2.600 -2.620 -0.860
H18 -2.888 0.527 -0.458
C19 0.462 -0.454 -0.015
C20 -2.333 0.844 0.426
H21 -2.990 1.488 1.013
H22 0.764 1.332 -1.054
C23 3.160 -2.161 0.412
H24 3.947 -1.441 0.193
H25 -2.102 -0.038 1.024
C26 -1.455 2.784 -0.858
H27 -2.151 3.445 -0.340
C28 -0.092 0.723 -0.768
H29 -1.899 -1.350 -1.213
H30 -1.937 2.438 -1.775
N31 1.566 -0.339 0.604

Bonds of each atom but hydrogen, with their lengths:
C3: C4 1.526, C20 1.526, C26 1.528, C28 1.546
C4: C3 1.526, H7 1.090, H9 1.089, H13 1.091
C8: H12 1.084, O14 1.427, H16 1.089, H29 1.089
C11: H6 1.090, H10 1.090, C23 1.533, N31 1.450
O14: C8 1.427, C19 1.361
N15: C17 1.156
C17: N15 1.156, C23 1.464
C19: O14 1.361, C28 1.503, N31 1.271
C20: C3 1.526, H18 1.091, H21 1.091, H25 1.090
C23: H5 1.090, C11 1.533, C17 1.464, H24 1.089
C26: H2 1.090, C3 1.528, H27 1.091, H30 1.092
C28: H1 1.090, C3 1.546, C19 1.503, H22 1.089
N31: C11 1.450, C19 1.271

Double bond: C19=N31
Triple bond: N15#C17

C19=N31 Z: O14 and C11 on the same side

SMILES: CO/C(CC(C)(C)C)=N\CCC#N

Atoms in the order of the SMILES: C8, O14, C19, C28, C3, C20, C26, C4, N31, C11, C23, C17, N15


atom x y z
C1 -0.072 -1.739 0.982
H2 1.569 0.018 -1.409
C3 -0.846 -2.883 1.125
H4 1.843 0.044 0.339
H5 0.046 -1.570 -2.394
C6 1.078 -0.001 -0.435
C7 -0.974 -3.083 -1.280
C8 -0.198 -1.937 -1.406
H9 1.987 2.585 1.105
C10 0.261 -1.253 -0.283
Cl11 -2.257 -4.971 0.159
H12 -0.591 3.398 1.043
C13 0.257 1.288 -0.315
O14 -0.185 1.357 1.004
C15 -1.062 2.446 1.284
C16 -0.895 1.249 -1.260
C17 2.163 2.668 0.033
H18 0.269 -1.212 1.862
H19 -1.990 2.346 0.720
O20 0.970 2.431 -0.705
H21 2.463 3.682 -0.209
C22 -1.291 -3.545 -0.012
H23 -1.105 -3.260 2.103
H24 -1.272 2.393 2.346
H25 2.956 1.981 -0.262
N26 -1.797 1.186 -1.979
H27 -1.329 -3.612 -2.153

Bonds of each atom but hydrogen, with their lengths:
C1: C3 1.389, C10 1.395, H18 1.081
C3: C1 1.389, C22 1.389, H23 1.080
C6: H2 1.091, H4 1.089, C10 1.503, C13 1.533
C7: C8 1.390, C22 1.386, H27 1.081
C8: H5 1.082, C7 1.390, C10 1.393
C10: C1 1.395, C6 1.503, C8 1.393
Cl11: C22 1.731
C13: C6 1.533, O14 1.393, C16 1.491, O20 1.402
O14: C13 1.393, C15 1.426
C15: H12 1.089, O14 1.426, H19 1.091, H24 1.084
C16: C13 1.491, N26 1.155
C17: H9 1.090, O20 1.423, H21 1.085, H25 1.090
O20: C13 1.402, C17 1.423
C22: C3 1.389, C7 1.386, Cl11 1.731
N26: C16 1.155

Triple bond: C16#N26
Aromatic bonds: C1:C3, C1:C10, C3:C22, C7:C8, C7:C22, C8:C10

SMILES: COC(C#N)(Cc1ccc(Cl)cc1)OC

Atoms in the order of the SMILES: C15, O14, C13, C16, N26, C6, C10, C8, C7, C22, Cl11, C3, C1, O20, C17